Proton affinities, calculated (gas phase, 298.15 K, machine-learned potential, ±0.02 eV)

CC(C)C(=O)OO:

ion formed	atom	proton affinity (eV)
CC(C)C(=[OH+])OO	O	8.298

CN(C)C1COCN1:

ion formed	atom	proton affinity (eV)
C[NH+](C)C1COCN1	N	9.959
CN(C)C1COC[NH2+]1	N	9.582

CC(CS)CCO:

ion formed	atom	proton affinity (eV)
CC(CS)CC[OH2+]	O	8.880
CC(C[SH2+])CCO	S	8.490

CC#CCC(=O)OO:

ion formed	atom	proton affinity (eV)
CC#CCC(=[OH+])OO	O	8.353

C=C(CC(C)=O)C1CC1:

ion formed	atom	proton affinity (eV)
C=C(CC(C)=[OH+])C1CC1	O	8.865

NC1CC(=O)N(Cl)C1:

ion formed	atom	proton affinity (eV)
NC1CC(=[OH+])N(Cl)C1	O	9.145
[NH3+]C1CC(=O)N(Cl)C1	N	9.047